# Computed conformers (isolated molecules, atoms numbered as in the SMILES, hydrogens last, ±0.4 kJ/mol)

## O=c1cc(CCO)oc2ccccc12

| conformer | shape | energy above the lowest (kJ/mol) |
| --- | --- | --- |
| 1 | C3-C4-C5-C6 102°; C4-C5-C6-O7 -67°; C5-C6-O7-H20 61° | 0.0 |
| 2 | C3-C4-C5-C6 117°; C4-C5-C6-O7 -64°; C5-C6-O7-H20 175° | 3.2 |
| 3 | C3-C4-C5-C6 113°; C4-C5-C6-O7 180°; C5-C6-O7-H20 -179° | 3.7 |
| 4 | C3-C4-C5-C6 0°; C4-C5-C6-O7 -180°; C5-C6-O7-H20 -179° | 5.8 |
| 5 | C3-C4-C5-C6 6°; C4-C5-C6-O7 -71°; C5-C6-O7-H20 179° | 5.9 |

## CSc1cc([N+](=O)[O-])c(N)[nH]1

| conformer | shape | energy above the lowest (kJ/mol) |
| --- | --- | --- |
| 1 | C1-S2-C3-C4 -92°; C4-C5-N6-O7 0°; C5-C9-N10-H16 -146°; hydrogen bond N10-H···O8 2.07 Å | 0.0 |
| 2 | C1-S2-C3-C4 -2°; C4-C5-N6-O7 -179°; C5-C9-N10-H16 -144°; hydrogen bond N10-H···O7 2.07 Å | 7.4 |

## CN[C@@H]1Nc2nocc2S1

| conformer | shape | energy above the lowest (kJ/mol) |
| --- | --- | --- |
| 1 | C1-N2-C3-N4 -174° | 0.0 |
| 2 | C1-N2-C3-N4 67° | 0.4 |
| 3 | C1-N2-C3-N4 64° | 6.4 |
| 4 | C1-N2-C3-N4 -69° | 10.7 |
| 5 | C1-N2-C3-N4 -80° | 19.8 |